Vibrations of C=CO[C@H](/C=C/COC)N(C)C, C9H17NO2, calculated (gas phase, harmonic)

Frequencies (harmonic, cm-1): 32, 62, 83, 92, 98, 124, 168, 172, 220, 222, 234, 253, 259, 328, 342, 352, 397, 437, 536, 556, 614, 689, 712, 794, 830, 887, 925, 951, 988, 990, 997, 1008, 1063, 1074, 1113, 1123, 1128, 1163, 1188, 1192, 1218, 1227, 1236, 1276, 1314, 1330, 1338, 1349, 1376, 1398, 1408, 1442, 1450, 1473, 1477, 1490, 1495, 1500, 1504, 1513, 1518, 1529, 1674, 1728, 2991, 2993, 2996, 2997, 3023, 3060, 3083, 3086, 3091, 3124, 3138, 3141, 3152, 3170, 3176, 3196, 3272
Zero-point energy: 6.903 eV
Entropy at 298.15 K (vibrations below 60 cm^-1 counted as 60): 498.2 J/(mol K)
Rotational constants (GHz): 1.431, 0.524, 0.425